Proton affinities (calculated, isolated molecules, 298.15 K, machine-learned potential, ±2 kJ/mol)

CP(C)(=O)CC(=O)NCCO:

| ion formed | atom | proton affinity (kJ/mol) |
| --- | --- | --- |
| CP(C)(=[OH+])CC(=O)NCCO | O | 940.6 |
| CP(C)(=O)CC(=[OH+])NCCO | O | 936.9 |

CP(C)(=O)CC(=O)NC[N+](=O)[O-]:

| ion formed | atom | proton affinity (kJ/mol) |
| --- | --- | --- |
| CP(C)(=[OH+])CC(=O)NC[N+](=O)[O-] | O | 913.1 |
| CP(C)(=O)CC(=[OH+])NC[N+](=O)[O-] | O | 866.2 |

CP(C)CC(=O)NCC1CCC1:

| ion formed | atom | proton affinity (kJ/mol) |
| --- | --- | --- |
| C[PH+](C)CC(=O)NCC1CCC1 | P | 974.3 |
| CP(C)CC(=[OH+])NCC1CCC1 | O | 928.2 |